Conformers (computed, isolated molecules, atoms numbered as in the SMILES, hydrogens last, machine-learned potential, ±0.4 kJ/mol)

**C#C[C@H]1N[C@H](C#Cc2cnno2)C[C@@H](B(O)O)C[C@@H]1NC(C)=O**

conformer	shape	energy above the lowest (kJ/mol)
1	C13-C14-B15-O16 -30°; C14-B15-O16-H32 -177°; C14-B15-O17-H33 -9°; C18-C19-N20-C21 79°; C19-N20-C21-C22 174°	0.00
2	C13-C14-B15-O16 -32°; C14-B15-O16-H32 -177°; C14-B15-O17-H33 179°; C18-C19-N20-C21 131°; C19-N20-C21-C22 176°	19.88
3	C13-C14-B15-O16 -33°; C14-B15-O16-H32 -177°; C14-B15-O17-H33 179°; C18-C19-N20-C21 129°; C19-N20-C21-C22 -180°	20.46
4	C13-C14-B15-O16 -32°; C14-B15-O16-H32 -176°; C14-B15-O17-H33 179°; C18-C19-N20-C21 127°; C19-N20-C21-C22 178°	20.56
5	C13-C14-B15-O16 -177°; C14-B15-O16-H32 -179°; C14-B15-O17-H33 0°; C18-C19-N20-C21 77°; C19-N20-C21-C22 -175°	35.95

**O=C(C[C@H]1CC[C@@H]([N+](=O)[O-])OC1)[C@@H]1CCCc2ccccc2N1**

conformer	shape	energy above the lowest (kJ/mol)
1	O1-C2-C3-C4 27°; C2-C3-C4-C5 66°; C6-C7-N8-O9 116°; O1-C2-C13-C14 121°; C3 on C4 equatorial; N8 on C7 axial; hydrogen bond N23-H···O1 2.06 Å	0.00
2	O1-C2-C3-C4 -75°; C2-C3-C4-C5 70°; C6-C7-N8-O9 119°; O1-C2-C13-C14 124°; C3 on C4 equatorial; N8 on C7 axial; hydrogen bond N23-H···O1 2.12 Å	3.64
3	O1-C2-C3-C4 -22°; C2-C3-C4-C5 172°; C6-C7-N8-O9 -61°; O1-C2-C13-C14 -10°; C3 on C4 equatorial; N8 on C7 axial	9.46
4	O1-C2-C3-C4 -29°; C2-C3-C4-C5 178°; C6-C7-N8-O9 -78°; O1-C2-C13-C14 114°	12.20
5	O1-C2-C3-C4 -9°; C2-C3-C4-C5 77°; C6-C7-N8-O9 -61°; O1-C2-C13-C14 -11°; C3 on C4 equatorial; N8 on C7 axial	17.99

**NC(=O)[C@H]1CC[C@H]2[C@H](CNCC[C@@H]2N)[C@@H]1CC1CSC1**

conformer	shape	energy above the lowest (kJ/mol)
1	H21-N1-C2-O3 -169°; N1-C2-C4-C5 -65°; C12-C13-N14-H38 68°; C8-C15-C16-C17 55°; C15-C16-C17-C18 172°; C2 on C4 equatorial; C13 on C7 equatorial; C9 on C8 axial; C16 on C15 equatorial	0.00
2	H21-N1-C2-O3 6°; N1-C2-C4-C5 110°; C12-C13-N14-H38 -179°; C8-C15-C16-C17 159°; C15-C16-C17-C18 -169°; C2 on C4 equatorial; C13 on C7 equatorial; C9 on C8 axial; C16 on C15 equatorial	13.99
3	H21-N1-C2-O3 -167°; N1-C2-C4-C5 -65°; C12-C13-N14-H38 -63°; C8-C15-C16-C17 61°; C15-C16-C17-C18 39°; C2 on C4 equatorial; C13 on C7 equatorial; C9 on C8 axial; C16 on C15 equatorial	16.28
4	H21-N1-C2-O3 -171°; N1-C2-C4-C5 -59°; C12-C13-N14-H38 67°; C8-C15-C16-C17 -82°; C15-C16-C17-C18 -132°; C2 on C4 equatorial; C13 on C7 equatorial; C9 on C8 axial; C16 on C15 equatorial	17.45
5	H21-N1-C2-O3 169°; N1-C2-C4-C5 -65°; C12-C13-N14-H38 -180°; C8-C15-C16-C17 53°; C15-C16-C17-C18 66°; C2 on C4 equatorial; C13 on C7 equatorial; C9 on C8 axial; C16 on C15 equatorial	17.93

**NC(=O)[C@H]1CC[C@H]2[C@@H](CNCC[C@H]2N)[C@@H]1CC1CSC1**

conformer	shape	energy above the lowest (kJ/mol)
1	H21-N1-C2-O3 8°; N1-C2-C4-C5 112°; C12-C13-N14-H38 54°; C8-C15-C16-C17 -62°; C15-C16-C17-C18 79°; C2 on C4 equatorial; C13 on C7 equatorial; C9 on C8 equatorial; C16 on C15 equatorial	0.00
2	H21-N1-C2-O3 171°; N1-C2-C4-C5 103°; C12-C13-N14-H38 -62°; C8-C15-C16-C17 -49°; C15-C16-C17-C18 179°; C2 on C4 equatorial; C13 on C7 equatorial; C9 on C8 equatorial; C16 on C15 equatorial	3.46
3	H21-N1-C2-O3 -168°; N1-C2-C4-C5 -48°; C12-C13-N14-H38 -61°; C8-C15-C16-C17 111°; C15-C16-C17-C18 71°; C2 on C4 equatorial; C13 on C7 equatorial; C9 on C8 equatorial; C16 on C15 equatorial	6.42
4	H21-N1-C2-O3 -175°; N1-C2-C4-C5 29°; C12-C13-N14-H38 -179°; C8-C15-C16-C17 156°; C15-C16-C17-C18 73°	8.51
5	H21-N1-C2-O3 -168°; N1-C2-C4-C5 -70°; C12-C13-N14-H38 -163°; C8-C15-C16-C17 66°; C15-C16-C17-C18 65°; C2 on C4 equatorial; C13 on C7 equatorial; C9 on C8 equatorial; C16 on C15 equatorial	8.61

**NC(=O)[C@H]1CC[C@@H]2[C@H](CNCC[C@H]2N)[C@@H]1CC1CSC1**

conformer	shape	energy above the lowest (kJ/mol)
1	H21-N1-C2-O3 175°; N1-C2-C4-C5 116°; C12-C13-N14-H38 -46°; C8-C15-C16-C17 64°; C15-C16-C17-C18 72°	0.00
2	H21-N1-C2-O3 -10°; N1-C2-C4-C5 -61°; C12-C13-N14-H38 -162°; C8-C15-C16-C17 61°; C15-C16-C17-C18 173°	3.20
3	H21-N1-C2-O3 176°; N1-C2-C4-C5 118°; C12-C13-N14-H38 61°; C8-C15-C16-C17 64°; C15-C16-C17-C18 72°	3.64
4	H21-N1-C2-O3 174°; N1-C2-C4-C5 93°; C12-C13-N14-H38 63°; C8-C15-C16-C17 92°; C15-C16-C17-C18 60°	5.67
5	H21-N1-C2-O3 8°; N1-C2-C4-C5 136°; C12-C13-N14-H38 60°; C8-C15-C16-C17 149°; C15-C16-C17-C18 -175°	6.69

**CN(C(=O)c1nnsc1C=O)c1ccoc1**

conformer	shape	energy above the lowest (kJ/mol)
1	C1-N2-C3-O4 -169°; N2-C3-C5-N6 38°; S8-C9-C10-O11 2°; C1-N2-C12-C13 -13°	0.00
2	C1-N2-C3-O4 168°; N2-C3-C5-N6 -42°; S8-C9-C10-O11 1°; C1-N2-C12-C13 -180°	4.38
3	C1-N2-C3-O4 -1°; N2-C3-C5-N6 -38°; S8-C9-C10-O11 1°; C1-N2-C12-C13 103°	5.26